Effects of one substituent (calculated, isolated molecules, 298.15 K, ±0.5 kcal/mol):

**Bond dissociation enthalpy**

substituent  molecule          product                    bond dissociation enthalpy (kcal/mol)
phenyl       OC(CF)Cc1ccccc1   OC([CH]c1ccccc1)CF + [H]   90.5
formyl       O=CCC(O)CF        O=C[CH]C(O)CF + [H]        93.0
acetyl       CC(=O)CC(O)CF     CC(=O)[CH]C(O)CF + [H]     94.1
tert-butyl   CC(C)(C)CC(O)CF   CC(C)(C)[CH]C(O)CF + [H]   99.5
methyl       CCC(O)CF          C[CH]C(O)CF + [H]          100.1
ethyl        CCCC(O)CF         CC[CH]C(O)CF + [H]         100.4
benzyl       OC(CF)CCc1ccccc1  OC([CH]Cc1ccccc1)CF + [H]  100.7
propargyl    C#CCCC(O)CF       C#CC[CH]C(O)CF + [H]       102.1

substituent      molecule                       product                                bond dissociation enthalpy (kcal/mol)
amino            CC(C)(C)c1ccc(N)o1             CC(C)(C)c1[c]cc(N)o1 + [H]             119.2
hydroxy          CC(C)(C)c1ccc(O)o1             CC(C)(C)c1[c]cc(O)o1 + [H]             119.3
aminomethyl      CC(C)(C)c1ccc(CN)o1            CC(C)(C)c1[c]cc(CN)o1 + [H]            119.4
benzyl           CC(C)(C)c1ccc(Cc2ccccc2)o1     CC(C)(C)c1[c]cc(Cc2ccccc2)o1 + [H]     119.4
hydroxymethyl    CC(C)(C)c1ccc(CO)o1            CC(C)(C)c1[c]cc(CO)o1 + [H]            119.5
methoxycarbonyl  COC(=O)c1ccc(C(C)(C)C)o1       COC(=O)c1c[c]c(C(C)(C)C)o1 + [H]       119.8
methylsulfonyl   CC(C)(C)c1ccc(S(C)(=O)=O)o1    CC(C)(C)c1[c]cc(S(C)(=O)=O)o1 + [H]    120.0
nitro            CC(C)(C)c1ccc([N+](=O)[O-])o1  CC(C)(C)c1[c]cc([N+](=O)[O-])o1 + [H]  120.2

**Esterification with methanol with CO**

substituent      molecule                    product                          reaction enthalpy (kcal/mol)
chloromethyl     CN(C)N(CCl)C(=O)O           COC(=O)N(CCl)N(C)C + O           -4.7
isopropenyl      C=C(C)N(C(=O)O)N(C)C        C=C(C)N(C(=O)OC)N(C)C + O        -4.4
4-methoxyphenyl  COc1ccc(N(C(=O)O)N(C)C)cc1  COC(=O)N(c1ccc(OC)cc1)N(C)C + O  -4.3
H                CN(C)NC(=O)O                COC(=O)NN(C)C + O                -4.0
phenoxy          CN(C)N(Oc1ccccc1)C(=O)O     COC(=O)N(Oc1ccccc1)N(C)C + O     -3.2
carboxy          CN(C)N(C(=O)O)C(=O)O        COC(=O)N(C(=O)O)N(C)C + O        0.2